Vibrations of CCCC[C@@H](C)Cl, C6H13Cl, calculated (gas phase, harmonic)

Harmonic vibrations (cm^-1): 63, 78, 119, 157, 244, 250, 261, 294, 375, 432, 482, 645, 740, 800, 911, 921, 931, 1007, 1052, 1074, 1091, 1116, 1154, 1186, 1242, 1278, 1294, 1330, 1340, 1346, 1393, 1416, 1418, 1420, 1477, 1494, 1495, 1504, 1506, 1508, 1518, 3014, 3017, 3026, 3034, 3040, 3055, 3060, 3082, 3089, 3109, 3115, 3119, 3138
Zero-point energy: 474 kJ/mol
Entropy at 298.15 K (vibrations below 60 cm^-1 counted as 60): 396.1 J/(mol K)
Rotational constants (GHz): 4.038, 0.896, 0.769